Computed reaction energies (gas phase, 298.15 K, ±0.6 kcal/mol)

{"reaction": "C#CC1CC(C)C(=O)O1 + methane (C) ⇌ acetylene (C#C) + CC1CC(C)C(=O)O1", "type": "exchange of groups with methane", "delta_h_kcal_per_mol": 1.7}
{"reaction": "C#CC1CC(C)OC1=O + chlorine (ClCl) ⇌ C#CC1(Cl)CC(C)OC1=O + hydrogen chloride (Cl)", "type": "chlorination of a saturated carbon", "delta_h_kcal_per_mol": -25.3}
{"reaction": "C#CC1CC(F)C(=O)O1 + chlorine (ClCl) ⇌ C#CC1OC(=O)C(F)C1Cl + hydrogen chloride (Cl)", "type": "chlorination of a saturated carbon", "delta_h_kcal_per_mol": -25.8}
{"reaction": "C#CC1CC(N)C(=O)O1 + hydrogen ([H][H]) ⇌ C=CC1CC(N)C(=O)O1", "type": "hydrogenation of the C#C bond to C=C", "delta_h_kcal_per_mol": -43.9}